**Calculated electron affinities of radicals (isolated molecules, 298.15 K, ±3 kJ/mol)**

radical                                    anion                                       electron affinity (kJ/mol)
[CH2]S(=O)(=O)C(NC(=O)c1ccccc1)S(C)(=O)=O  [CH2-]S(=O)(=O)C(NC(=O)c1ccccc1)S(C)(=O)=O  295
CS(=O)(=O)[C](NC(=O)c1ccccc1)S(C)(=O)=O    CS(=O)(=O)[C-](NC(=O)c1ccccc1)S(C)(=O)=O    316
CS(=O)(=O)C([N]C(=O)c1ccccc1)S(C)(=O)=O    CS(=O)(=O)C([N-]C(=O)c1ccccc1)S(C)(=O)=O    403